## Calculated bond lengths and angles (isolated molecules, atoms numbered as in the SMILES, hydrogens last)

### CP(C)[C@@H]1CSC[C@H](Cl)C[C@H]2OCOC[C@@H]12

| bond | length (Å) |
| --- | --- |
| C1-P2 | 1.837 |
| P2-C3 | 1.837 |
| P2-C4 | 1.880 |
| C4-C5 | 1.526 |
| C5-S6 | 1.822 |
| S6-C7 | 1.807 |
| C7-C8 | 1.525 |
| C8-Cl9 | 1.796 |
| C8-C10 | 1.524 |
| C10-C11 | 1.539 |
| C11-O12 | 1.431 |
| O12-C13 | 1.394 |
| C13-O14 | 1.396 |
| O14-C15 | 1.416 |
| C15-C16 | 1.532 |
| C16-C4 | 1.542 |
| C16-C11 | 1.547 |
| C1-H17 | 1.090 |
| C1-H18 | 1.090 |
| C1-H19 | 1.090 |
| C3-H20 | 1.089 |
| C3-H21 | 1.090 |
| C3-H22 | 1.090 |
| C4-H23 | 1.095 |
| C5-H24 | 1.087 |
| C5-H25 | 1.091 |
| C7-H26 | 1.089 |
| C7-H27 | 1.092 |
| C8-H28 | 1.090 |
| C10-H29 | 1.094 |
| C10-H30 | 1.090 |
| C11-H31 | 1.084 |
| C13-H32 | 1.100 |
| C13-H33 | 1.085 |
| C15-H34 | 1.100 |
| C15-H35 | 1.085 |
| C16-H36 | 1.094 |

| angle | value (degrees) |
| --- | --- |
| C1-P2-C3 | 100.3 |
| C1-P2-C4 | 101.9 |
| C3-P2-C4 | 101.8 |
| P2-C4-C5 | 111.7 |
| P2-C4-C16 | 111.2 |
| C5-C4-C16 | 114.1 |
| C4-C5-S6 | 119.1 |
| C5-S6-C7 | 102.8 |
| S6-C7-C8 | 116.1 |
| C7-C8-Cl9 | 108.9 |
| C7-C8-C10 | 117.9 |
| Cl9-C8-C10 | 109.5 |
| C8-C10-C11 | 115.8 |
| C10-C11-O12 | 110.9 |

### CP(C)[C@@H]1CSC[C@@H]1/C=N/O

| bond | length (Å) |
| --- | --- |
| C1-P2 | 1.838 |
| P2-C3 | 1.836 |
| P2-C4 | 1.854 |
| C4-C5 | 1.528 |
| C5-S6 | 1.826 |
| S6-C7 | 1.821 |
| C7-C8 | 1.532 |
| C8-C9 | 1.495 |
| C9=N10 | 1.273 |
| N10-O11 | 1.402 |
| C8-C4 | 1.538 |
| C1-H12 | 1.092 |
| C1-H13 | 1.089 |
| C1-H14 | 1.090 |
| C3-H15 | 1.090 |
| C3-H16 | 1.089 |
| C3-H17 | 1.092 |
| C4-H18 | 1.096 |
| C5-H19 | 1.087 |
| C5-H20 | 1.090 |
| C7-H21 | 1.088 |
| C7-H22 | 1.088 |
| C8-H23 | 1.090 |
| C9-H24 | 1.088 |
| O11-H25 | 0.959 |

| angle | value (degrees) |
| --- | --- |
| C1-P2-C3 | 99.2 |
| C1-P2-C4 | 98.4 |
| C3-P2-C4 | 99.0 |
| P2-C4-C5 | 111.3 |
| P2-C4-C8 | 113.5 |
| C5-C4-C8 | 106.9 |
| C4-C5-S6 | 106.8 |
| C5-S6-C7 | 93.9 |
| S6-C7-C8 | 106.6 |
| C7-C8-C9 | 111.3 |
| C7-C8-C4 | 105.0 |
| C9-C8-C4 | 112.4 |
| C8-C9-N10 | 118.5 |
| C9-N10-O11 | 110.7 |

### CP(C)[C@@H]1CSC[C@@H]1/C=N\O

| bond | length (Å) |
| --- | --- |
| C1-P2 | 1.837 |
| P2-C3 | 1.837 |
| P2-C4 | 1.853 |
| C4-C5 | 1.529 |
| C5-S6 | 1.826 |
| S6-C7 | 1.821 |
| C7-C8 | 1.533 |
| C8-C9 | 1.501 |
| C9=N10 | 1.276 |
| N10-O11 | 1.408 |
| C8-C4 | 1.533 |
| C1-H12 | 1.092 |
| C1-H13 | 1.090 |
| C1-H14 | 1.089 |
| C3-H15 | 1.090 |
| C3-H16 | 1.089 |
| C3-H17 | 1.092 |
| C4-H18 | 1.096 |
| C5-H19 | 1.091 |
| C5-H20 | 1.087 |
| C7-H21 | 1.089 |
| C7-H22 | 1.087 |
| C8-H23 | 1.090 |
| C9-H24 | 1.082 |
| O11-H25 | 0.959 |

| angle | value (degrees) |
| --- | --- |
| C1-P2-C3 | 99.1 |
| C1-P2-C4 | 99.0 |
| C3-P2-C4 | 98.6 |
| P2-C4-C5 | 111.7 |
| P2-C4-C8 | 113.8 |
| C5-C4-C8 | 106.6 |
| C4-C5-S6 | 106.7 |
| C5-S6-C7 | 94.0 |
| S6-C7-C8 | 106.1 |
| C7-C8-C9 | 110.7 |
| C7-C8-C4 | 105.1 |
| C9-C8-C4 | 112.4 |
| C8-C9-N10 | 125.6 |
| C9-N10-O11 | 111.0 |